Conformers of C=C[C@H](CC(C)=O)O/C=C/[C@@H]1CO1 (calculated, gas phase, atoms numbered as in the SMILES, hydrogens last, ±0.1 kcal/mol):

conformer: shape, relative energy (kcal/mol)
- 1: C1-C2-C3-C4 112°; C2-C3-C4-C5 174°; C3-C4-C5-C6 118°; C2-C3-O8-C9 -82°; C3-O8-C9-C10 7°, 0.00
- 2: C1-C2-C3-C4 -97°; C2-C3-C4-C5 76°; C3-C4-C5-C6 -161°; C2-C3-O8-C9 -74°; C3-O8-C9-C10 1°, 0.24
- 3: C1-C2-C3-C4 -113°; C2-C3-C4-C5 165°; C3-C4-C5-C6 141°; C2-C3-O8-C9 -169°; C3-O8-C9-C10 -142°, 0.96
- 4: C1-C2-C3-C4 -111°; C2-C3-C4-C5 176°; C3-C4-C5-C6 103°; C2-C3-O8-C9 -142°; C3-O8-C9-C10 -4°, 1.93
- 5: C1-C2-C3-C4 -109°; C2-C3-C4-C5 178°; C3-C4-C5-C6 115°; C2-C3-O8-C9 -76°; C3-O8-C9-C10 1°, 2.90